# Computed reaction energies (gas phase, 298.15 K, from a machine-learned potential, ±0.016 eV)

reaction	reaction enthalpy (eV)
NN=CCO + C -> C=NN + CCO	0.308
NN=CCO + [H][H] -> NNCCO	-0.699
NN=CCl + [H][H] -> NNCCl	-0.751
NN=CF + [H][H] -> NNCF	-0.782